**Computed dissociation curves (gas phase, molecules kept rigid in the shapes that they have in contact, zero with the same shapes far apart, ±0.004 eV)**

CCC(C)(C)C and C#C (acetylene), C···C:

distance (Å): interaction energy (eV)
3.30: -0.023
3.50: -0.050
3.70: -0.056
3.90: -0.052
4.10: -0.046
4.40: -0.035
4.70: -0.025
5.20: -0.015
5.70: -0.009
6.70: -0.003
7.70: -0.002
9.70: 0.000

COCC(=O)Br and CN(C)C (trimethylamine), Br···N:

3.09: -0.209
3.29: -0.302
3.49: -0.325
3.69: -0.311
3.89: -0.279
4.19: -0.220
4.49: -0.163
4.99: -0.092
5.49: -0.049
6.49: -0.012
7.49: -0.004
9.49: 0.000

C=C[C@@H]1CCN1 and CCl (chloromethane), C···Cl:

3.50: -0.091
3.70: -0.173
3.90: -0.191
4.10: -0.181
4.30: -0.159
4.60: -0.123
4.90: -0.092
5.40: -0.056
5.90: -0.035
6.90: -0.015
7.90: -0.007
9.90: -0.002

C[C@@H]([SiH3])C=O and CN(C)C (trimethylamine), Si···N:

2.81: -0.177
3.01: -0.301
3.21: -0.330
3.41: -0.313
3.61: -0.276
3.91: -0.213
4.21: -0.157
4.71: -0.089
5.21: -0.047
6.21: -0.010
7.21: -0.001
9.21: 0.002